# Reaction energies, computed (isolated molecules, 298.15 K, from a machine-learned potential, ±2 kJ/mol)

reaction	heat of reaction (kJ/mol)
OC1CC1C=CBr + C=CC=C (1,3-butadiene) -> OC1CC1C1CC=CCC1Br	-180
OC1CC1C=CBr -> BrC=CC1=CC1 + O (water)	126
OC1CC1C=CBr + ClCl (chlorine) -> OC1(Cl)CC1C=CBr + Cl (hydrogen chloride)	-132
OC1CC1C=CBr + BrBr (bromine) -> OC1CC1C(Br)C(Br)Br	-108